Conformers, calculated (gas phase, atoms numbered as in the SMILES, hydrogens last, ±0.4 kJ/mol)

Cc1ccc([C@@H]2CC[C@H](O)C2)cc1

conformer: shape | energy above the lowest (kJ/mol)
- 1: C4-C5-C6-C7 -111°; C8-C9-O10-H25 62° | 0.00
- 2: C4-C5-C6-C7 62°; C8-C9-O10-H25 -177° | 0.92
- 3: C4-C5-C6-C7 63°; C8-C9-O10-H25 68° | 6.69
- 4: C4-C5-C6-C7 -127°; C8-C9-O10-H25 179° | 6.82
- 5: C4-C5-C6-C7 56°; C8-C9-O10-H25 66° | 7.10

C=C[C@@H](O/C=C\CC)B(O)O

- 1: C1-C2-C3-O4 -6°; C2-C3-O4-C5 -76°; C3-O4-C5-C6 170°; C5-C6-C7-C8 106°; C2-C3-B9-O10 57° | 0.00
- 2: C1-C2-C3-O4 135°; C2-C3-O4-C5 -68°; C3-O4-C5-C6 175°; C5-C6-C7-C8 114°; C2-C3-B9-O10 45° | 9.18
- 3: C1-C2-C3-O4 137°; C2-C3-O4-C5 -161°; C3-O4-C5-C6 -163°; C5-C6-C7-C8 120°; C2-C3-B9-O10 -105° | 13.68
- 4: C1-C2-C3-O4 139°; C2-C3-O4-C5 -69°; C3-O4-C5-C6 172°; C5-C6-C7-C8 114°; C2-C3-B9-O10 33° | 18.67
- 5: C1-C2-C3-O4 138°; C2-C3-O4-C5 64°; C3-O4-C5-C6 -156°; C5-C6-C7-C8 121°; C2-C3-B9-O10 31° | 20.63

CN[C@@]1(N(C)C)c2nnsc2[C@](CCO)(OC#N)N[C@@H]1SC

- 1: C1-N2-C3-N4 -46°; N2-C3-N4-C5 158°; C11-C12-C13-C14 78°; C12-C13-C14-O15 -52°; C13-C14-O15-H37 81°; hydrogen bond O15-H···N2 1.93 Å | 0.00
- 2: C1-N2-C3-N4 56°; N2-C3-N4-C5 46°; C11-C12-C13-C14 56°; C12-C13-C14-O15 62°; C13-C14-O15-H37 -82°; hydrogen bond O15-H···N2 1.85 Å; hydrogen bond N19-H···O15 2.23 Å | 19.06
- 3: C1-N2-C3-N4 -173°; N2-C3-N4-C5 160°; C11-C12-C13-C14 64°; C12-C13-C14-O15 -177°; C13-C14-O15-H37 -180° | 25.68
- 4: C1-N2-C3-N4 -179°; N2-C3-N4-C5 167°; C11-C12-C13-C14 -166°; C12-C13-C14-O15 -55°; C13-C14-O15-H37 112°; hydrogen bond N19-H···O15 2.06 Å | 27.00
- 5: C1-N2-C3-N4 -168°; N2-C3-N4-C5 -46°; C11-C12-C13-C14 -67°; C12-C13-C14-O15 -79°; C13-C14-O15-H37 59°; hydrogen bond O15-H···O16 2.14 Å | 43.40

CN[C@@]1(N(C)C)c2nnsc2[C@](CCO)(OC#N)N[C@H]1SC

- 1: C1-N2-C3-N4 -64°; N2-C3-N4-C5 -179°; C11-C12-C13-C14 65°; C12-C13-C14-O15 73°; C13-C14-O15-H37 -56°; hydrogen bond O15-H···N19 2.17 Å | 0.00
- 2: C1-N2-C3-N4 63°; N2-C3-N4-C5 -179°; C11-C12-C13-C14 61°; C12-C13-C14-O15 69°; C13-C14-O15-H37 -45°; hydrogen bond O15-H···N19 2.06 Å | 16.06
- 3: C1-N2-C3-N4 -53°; N2-C3-N4-C5 -51°; C11-C12-C13-C14 68°; C12-C13-C14-O15 73°; C13-C14-O15-H37 -101°; hydrogen bond N19-H···O15 2.27 Å | 21.11
- 4: C1-N2-C3-N4 -170°; N2-C3-N4-C5 27°; C11-C12-C13-C14 64°; C12-C13-C14-O15 70°; C13-C14-O15-H37 -54°; hydrogen bond O15-H···N19 2.11 Å | 22.79
- 5: C1-N2-C3-N4 -161°; N2-C3-N4-C5 -55°; C11-C12-C13-C14 66°; C12-C13-C14-O15 -178°; C13-C14-O15-H37 70° | 23.56